Conformers, computed (isolated molecules, atoms numbered as in the SMILES, hydrogens last, ±0.1 kcal/mol)

[SiH3][SiH2]C[C@H]1CO1

{"conformer": "1", "shape": "Si1-Si2-C3-C4 56°; Si2-C3-C4-C5 -134°", "relative_energy_kcal_per_mol": 0.00}
{"conformer": "2", "shape": "Si1-Si2-C3-C4 -59°; Si2-C3-C4-C5 90°", "relative_energy_kcal_per_mol": 0.22}
{"conformer": "3", "shape": "Si1-Si2-C3-C4 -69°; Si2-C3-C4-C5 -55°", "relative_energy_kcal_per_mol": 0.51}
{"conformer": "4", "shape": "Si1-Si2-C3-C4 178°; Si2-C3-C4-C5 91°", "relative_energy_kcal_per_mol": 0.55}
{"conformer": "5", "shape": "Si1-Si2-C3-C4 59°; Si2-C3-C4-C5 90°", "relative_energy_kcal_per_mol": 0.62}

16
[SiH3][SiH2]C[C@H]1CO1 conformer 1, 0.00 kcal/mol
Si -2.090 0.985 0.710
Si -0.891 0.670 -1.262
C 0.895 0.164 -0.921
C 0.982 -1.062 -0.060
C 1.888 -1.153 1.083
O 0.490 -0.908 1.279
H -3.383 1.629 0.387
H -2.361 -0.299 1.380
H -1.347 1.877 1.623
H -1.541 -0.381 -2.080
H -0.884 1.919 -2.057
H 1.402 0.994 -0.424
H 1.409 -0.012 -1.869
H 0.670 -1.993 -0.523
H 2.532 -0.310 1.303
H 2.229 -2.120 1.432

16
[SiH3][SiH2]C[C@H]1CO1 conformer 2, 0.22 kcal/mol
Si -2.091 0.378 0.766
Si -0.018 1.442 0.803
C 1.128 0.708 -0.499
C 1.348 -0.762 -0.301
C 0.472 -1.756 -0.920
O 1.784 -1.514 -1.437
H -3.034 1.026 1.699
H -2.662 0.430 -0.598
H -1.948 -1.043 1.150
H -0.190 2.889 0.549
H 0.586 1.281 2.145
H 2.084 1.235 -0.474
H 0.694 0.872 -1.488
H 1.851 -1.048 0.617
H -0.336 -1.415 -1.557
H 0.332 -2.723 -0.454

16
[SiH3][SiH2]C[C@H]1CO1 conformer 3, 0.51 kcal/mol
Si -0.336 2.320 -0.918
Si -1.181 0.172 -0.626
C -0.657 -0.602 1.016
C 0.811 -0.931 1.072
C 1.445 -1.777 0.064
O 1.629 -0.358 0.035
H -0.588 3.101 0.315
H 1.110 2.329 -1.200
H -1.048 2.987 -2.029
H -2.660 0.261 -0.595
H -0.821 -0.705 -1.761
H -0.911 0.108 1.806
H -1.251 -1.499 1.202
H 1.285 -0.889 2.045
H 0.843 -2.171 -0.745
H 2.330 -2.344 0.320

16
[SiH3][SiH2]C[C@H]1CO1 conformer 4, 0.55 kcal/mol
Si 2.800 0.278 1.145
Si 0.591 -0.420 0.915
C -0.070 -0.003 -0.799
C -1.482 -0.472 -0.995
C -2.623 0.387 -0.688
O -2.230 0.149 -2.045
H 3.318 -0.056 2.488
H 2.889 1.741 0.953
H 3.650 -0.380 0.131
H 0.502 -1.882 1.132
H -0.252 0.239 1.938
H -0.028 1.078 -0.949
H 0.578 -0.458 -1.552
H -1.636 -1.544 -0.938
H -2.436 1.393 -0.332
H -3.570 -0.050 -0.403

[SiH3][SiH2]Cc1ccco1

{"conformer": "1", "shape": "Si1-Si2-C3-C4 44°; Si2-C3-C4-C5 -110°", "relative_energy_kcal_per_mol": 0.00}
{"conformer": "2", "shape": "Si1-Si2-C3-C4 -175°; Si2-C3-C4-C5 -105°", "relative_energy_kcal_per_mol": 0.91}

18
[SiH3][SiH2]Cc1ccco1 conformer 1, 0.00 kcal/mol
Si 0.777 0.257 2.292
Si -0.810 1.560 1.193
C -0.477 1.454 -0.667
C -0.197 0.058 -1.078
C 0.921 -0.587 -1.501
C 0.562 -1.967 -1.651
C -0.742 -2.055 -1.304
O -1.224 -0.831 -0.946
H 0.529 -1.179 2.044
H 0.737 0.505 3.749
H 2.129 0.597 1.797
H -0.730 2.973 1.627
H -2.170 1.065 1.491
H -1.323 1.863 -1.222
H 0.395 2.065 -0.899
H 1.878 -0.134 -1.687
H 1.191 -2.778 -1.974
H -1.445 -2.865 -1.264

18
[SiH3][SiH2]Cc1ccco1 conformer 2, 0.91 kcal/mol
Si -0.181 0.581 -3.596
Si -0.613 0.659 -1.308
C 0.681 -0.336 -0.354
C 0.388 -0.405 1.098
C 0.918 0.198 2.193
C 0.152 -0.255 3.317
C -0.783 -1.095 2.819
O -0.659 -1.198 1.465
H -1.124 1.442 -4.340
H 1.196 1.042 -3.875
H -0.314 -0.805 -4.093
H -1.958 0.113 -1.037
H -0.572 2.060 -0.835
H 0.745 -1.342 -0.773
H 1.654 0.136 -0.495
H 1.753 0.876 2.198
H 0.287 0.006 4.352
H -1.569 -1.676 3.263

[SiH3][SiH2]Cc1ccncc1

{"conformer": "1", "shape": "Si1-Si2-C3-C4 -54°; Si2-C3-C4-C5 -84°", "relative_energy_kcal_per_mol": 0.00}
{"conformer": "2", "shape": "Si1-Si2-C3-C4 -180°; Si2-C3-C4-C5 -89°", "relative_energy_kcal_per_mol": 0.59}

c1ccc(CC[SiH2]C2CCC2)cc1

{"conformer": "1", "shape": "C3-C4-C5-C6 -68°; C4-C5-C6-Si7 -55°; C5-C6-Si7-C8 78°; C6-Si7-C8-C9 164°", "relative_energy_kcal_per_mol": 0.00}
{"conformer": "2", "shape": "C3-C4-C5-C6 -89°; C4-C5-C6-Si7 179°; C5-C6-Si7-C8 -60°; C6-Si7-C8-C9 -167°", "relative_energy_kcal_per_mol": 1.42}
{"conformer": "3", "shape": "C3-C4-C5-C6 -71°; C4-C5-C6-Si7 -62°; C5-C6-Si7-C8 -55°; C6-Si7-C8-C9 -57°", "relative_energy_kcal_per_mol": 1.48}
{"conformer": "4", "shape": "C3-C4-C5-C6 88°; C4-C5-C6-Si7 -180°; C5-C6-Si7-C8 -179°; C6-Si7-C8-C9 170°", "relative_energy_kcal_per_mol": 1.50}
{"conformer": "5", "shape": "C3-C4-C5-C6 -88°; C4-C5-C6-Si7 -180°; C5-C6-Si7-C8 -180°; C6-Si7-C8-C9 -53°", "relative_energy_kcal_per_mol": 1.62}

c1ccc(C[SiH2]Cc2cccs2)cc1

{"conformer": "1", "shape": "C3-C4-C5-Si6 73°; C4-C5-Si6-C7 55°; C5-Si6-C7-C8 57°; Si6-C7-C8-C9 -119°", "relative_energy_kcal_per_mol": 0.00}
{"conformer": "2", "shape": "C3-C4-C5-Si6 -75°; C4-C5-Si6-C7 -57°; C5-Si6-C7-C8 -62°; Si6-C7-C8-C9 -52°", "relative_energy_kcal_per_mol": 0.21}
{"conformer": "3", "shape": "C3-C4-C5-Si6 101°; C4-C5-Si6-C7 -64°; C5-Si6-C7-C8 -65°; Si6-C7-C8-C9 -63°", "relative_energy_kcal_per_mol": 0.24}
{"conformer": "4", "shape": "C3-C4-C5-Si6 -76°; C4-C5-Si6-C7 -64°; C5-Si6-C7-C8 -68°; Si6-C7-C8-C9 -76°", "relative_energy_kcal_per_mol": 0.37}
{"conformer": "5", "shape": "C3-C4-C5-Si6 75°; C4-C5-Si6-C7 72°; C5-Si6-C7-C8 -57°; Si6-C7-C8-C9 -52°", "relative_energy_kcal_per_mol": 0.73}

c1ccc(C[SiH2]c2ccco2)cc1

{"conformer": "1", "shape": "C3-C4-C5-Si6 93°; C4-C5-Si6-C7 58°; C5-Si6-C7-C8 -114°", "relative_energy_kcal_per_mol": 0.00}
{"conformer": "2", "shape": "C3-C4-C5-Si6 -85°; C4-C5-Si6-C7 56°; C5-Si6-C7-C8 -117°", "relative_energy_kcal_per_mol": 0.01}
{"conformer": "3", "shape": "C3-C4-C5-Si6 -80°; C4-C5-Si6-C7 60°; C5-Si6-C7-C8 -119°", "relative_energy_kcal_per_mol": 0.02}
{"conformer": "4", "shape": "C3-C4-C5-Si6 -89°; C4-C5-Si6-C7 -55°; C5-Si6-C7-C8 -99°", "relative_energy_kcal_per_mol": 0.79}
{"conformer": "5", "shape": "C3-C4-C5-Si6 -93°; C4-C5-Si6-C7 -180°; C5-Si6-C7-C8 -126°", "relative_energy_kcal_per_mol": 0.82}